# Calculated isomers (gas phase, 298.15 K, from a machine-learned potential, ±0.2 kcal/mol)

## C7H10N5O2P

isomer,enthalpy above the lowest of these (kcal/mol)
CP(C)COC#C/C(=N\O)c1nnn[nH]1,0.0
CP(C)COC#C/C(=N/O)c1nnn[nH]1,0.7

## C11H20O2

isomer,enthalpy above the lowest of these (kcal/mol)
CC(=O)O[C@@H]1CC[C@H](C(C)(C)C)C1,0.0
CC(=O)O[C@@H]1CC[C@@H](C(C)(C)C)C1,0.8

## C11H12FNO2

isomer,enthalpy above the lowest of these (kcal/mol)
C[C@@]1(F)CCc2c(/C=N/O)cccc2O1,0.0
C[C@@]1(F)CCc2c(/C=N\O)cccc2O1,2.5